Computed positions (Å), relaxed molecules. Atoms in the order of the SMILES, hydrogens last

**CC(=O)[C@@H](C=O)CCCO**

Bonds of each atom but hydrogen, with their lengths:
C1: C2 1.500, H11 1.084, H12 1.092, H13 1.089
C2: C1 1.500, O3 1.212, C4 1.524
O3: C2 1.212
C4: C2 1.524, C5 1.518, C7 1.531, H14 1.097
C5: C4 1.518, O6 1.204, H15 1.105
O6: C5 1.204
C7: C4 1.531, C8 1.525, H16 1.091, H17 1.093
C8: C7 1.525, C9 1.522, H18 1.095, H19 1.090
C9: C8 1.522, O10 1.409, H20 1.096, H21 1.089
O10: C9 1.409, H22 0.962

Double bonds: C2=O3, C5=O6

C4 [C@@H]: H14, C5, C7 clockwise seen from C2

atom	x (Å)	y (Å)	z (Å)
C1	-2.377	1.071	0.221
C2	-1.016	0.605	0.645
O3	-0.831	0.026	1.693
C4	0.137	0.908	-0.305
C5	0.494	2.380	-0.200
O6	-0.047	3.172	0.527
C7	1.397	0.070	-0.070
C8	1.357	-1.320	-0.697
C9	0.288	-2.244	-0.132
O10	0.453	-2.486	1.246
H11	-3.095	0.883	1.011
H12	-2.674	0.537	-0.684
H13	-2.345	2.134	-0.014
H14	-0.209	0.764	-1.336
H15	1.334	2.687	-0.849
H16	1.566	-0.004	1.005
H17	2.251	0.610	-0.486
H18	1.207	-1.229	-1.778
H19	2.327	-1.794	-0.544
H20	-0.713	-1.849	-0.342
H21	0.356	-3.211	-0.629
H22	0.136	-1.707	1.714

**CC[C@@H]1C(=O)NC(=O)[C@@H]1C(=O)O**

Bonds of each atom but hydrogen, with their lengths:
C1: C2 1.521, H13 1.088, H14 1.089, H15 1.090
C2: C1 1.521, C3 1.538, H16 1.087, H17 1.095
C3: C2 1.538, C4 1.520, C9 1.539, H18 1.087
C4: C3 1.520, O5 1.200, N6 1.400
O5: C4 1.200
N6: C4 1.400, C7 1.365, H19 1.008
C7: N6 1.365, O8 1.214, C9 1.518
O8: C7 1.214
C9: C3 1.539, C7 1.518, C10 1.524, H20 1.095
C10: C9 1.524, O11 1.199, O12 1.331
O11: C10 1.199
O12: C10 1.331, H21 0.978

Double bonds: C4=O5, C7=O8, C10=O11

atom	x (Å)	y (Å)	z (Å)
C1	-0.993	1.768	-1.756
C2	-0.539	1.189	-0.425
C3	0.507	0.071	-0.576
C4	-0.142	-1.115	-1.270
O5	-0.401	-1.259	-2.433
N6	-0.472	-2.042	-0.274
C7	0.030	-1.727	0.956
O8	-0.203	-2.315	1.992
C9	0.953	-0.537	0.766
C10	1.094	0.406	1.955
O11	1.531	1.515	1.822
O12	0.770	-0.094	3.145
H13	-1.457	1.018	-2.393
H14	-1.710	2.570	-1.589
H15	-0.145	2.185	-2.300
H16	-0.094	1.969	0.187
H17	-1.397	0.798	0.131
H18	1.344	0.431	-1.169
H19	-1.040	-2.856	-0.448
H20	1.949	-0.974	0.642
H21	0.417	-1.000	3.037